Geometry of CC#C[C@H]1O[C@H]1NC(C)=O, C7H9NO2, computed (gas phase, Å, at the energy minimum)

Rotational constants (GHz): 2.147, 0.712, 0.559

19
C7H9NO2
H -0.309 -0.308 4.524
H -1.711 1.370 -3.375
O 0.686 0.314 -3.340
H -1.821 1.512 -1.606
H 1.989 -0.880 -1.667
C 1.477 -1.393 0.438
C -1.153 1.562 -2.463
H 2.479 -1.719 0.687
H -0.436 0.230 -0.390
O 0.807 -2.229 -0.528
C -0.764 0.001 3.585
H -1.773 -0.405 3.546
C 0.024 -0.482 2.456
C 1.208 -0.920 -0.923
N 0.194 0.028 -1.147
H -0.829 1.087 3.577
C 0.683 -0.909 1.540
H -0.736 2.566 -2.530
C -0.015 0.577 -2.385